# Computed enthalpies of isomers (gas phase, 298.15 K)

## C7H10O2S (±0.5 kcal/mol)

isomer,ΔH relative to the lowest isomer listed (kcal/mol)
CS(=O)(=O)C1C=CCC=C1,0.0
CSC1=C[C@H](OC(C)=O)C1,0.8
CC(=O)C1=C[C@H]([S@@](C)=O)C1,26.3
C=C(C)C1=C[C@H]1S(C)(=O)=O,44.1
CC(=O)CC1=C[C@H]1[S@](C)=O,47.8
C=CCC1=C[C@H]1S(C)(=O)=O,50.7
CS(=O)(=O)[C@H]1C=C1C1CC1,54.0
CS(=O)(=O)C1=C[C@H]1C1CC1,66.6

## C9H9N5O2S (±0.3 kcal/mol)

isomer,ΔH relative to the lowest isomer listed (kcal/mol)
COc1nc(/C=C/c2nnns2)c(C(C)=O)[nH]1,0.0
COc1nc(/C=C\c2nnns2)c(C(C)=O)[nH]1,1.5

## C5H6ClNO (±0.18 kcal/mol)

isomer,ΔH relative to the lowest isomer listed (kcal/mol)
Cl/N=C/C=C/[C@H]1CO1,0.0
Cl/N=C\C=C\[C@H]1CO1,0.9
Cl/N=C/C=C\[C@H]1CO1,2.0
Cl/N=C\C=C/[C@H]1CO1,3.0

## C4H6S (±0.15 kcal/mol)

isomer,ΔH relative to the lowest isomer listed (kcal/mol)
C=C/C=C/S,0.0
C=C/C=C\S,0.2

## C9H12O2 (±0.5 kcal/mol)

isomer,ΔH relative to the lowest isomer listed (kcal/mol)
C=CCC(=O)/C=C/CC(C)=O,0.0
C#C[C@H](CC(=C)C)OC(C)=O,17.0
C=CC(C=C)O/C=C/C(C)=O,20.6
COC/C=C/C=C/C=C/C=O,21.1

## C9H15NO2 (±0.5 kcal/mol)

isomer,ΔH relative to the lowest isomer listed (kcal/mol)
COC(=O)N1CC[C@H](C2CC2)C1,0.0
CC(=O)O[C@H]1CCN(C2CC2)C1,8.7
CC(=O)[C@H]1CN(C2CC2)CCO1,25.0
CC(=O)ON1CC[C@H](C2CC2)C1,38.2

## C6H6F4O2 (±0.2 kcal/mol)

isomer,ΔH relative to the lowest isomer listed (kcal/mol)
C=C[C@H](F)O/C=C\OC(F)(F)F,0.0
C=C[C@H](F)O/C=C/OC(F)(F)F,0.8

## C10H7N3O (±0.6 kcal/mol)

isomer,ΔH relative to the lowest isomer listed (kcal/mol)
CC(=O)c1nc2ccc(C#N)cc2[nH]1,0.0
CC(=O)c1ccc2nc(C#N)[nH]c2c1,7.8
C#Cc1ccc2nc(C(N)=O)[nH]c2c1,18.4
C#Cc1nc2ccc(C(N)=O)cc2[nH]1,25.2
N#Cc1cc(-c2ccc(N)cc2)on1,43.7